Distorted molecules: calculated forces (kcal/mol/Å, ±0.2) and positions (Å); atoms in the order of the SMILES, hydrogens last

O=C1N[C@H](C2CC2)[C@@H]1C(F)(F)F:

Energy above the relaxed shape: 125.9 kcal/mol

O1: force (306.6, -464.3, -7.0); at (2.371, -2.434, 0.109)
C2: force (-341.1, 458.8, 55.9); at (1.833, -1.562, 0.047)
N3: force (100.9, -139.5, 37.4); at (0.990, -0.977, 1.220)
C4: force (-74.3, 90.1, -98.8); at (0.569, 0.105, 0.636)
C5: force (-60.1, 1.4, -35.1); at (-0.939, 0.169, 0.552)
C6: force (127.4, 3.3, 63.6); at (-1.848, 1.071, 1.474)
C7: force (-8.6, 123.5, 43.7); at (-1.490, 1.440, 0.029)
C8: force (78.8, 72.6, 124.4); at (1.282, -0.414, -0.842)
C9: force (59.4, -29.9, -15.8); at (0.575, -0.684, -2.022)
F10: force (-29.6, 59.9, -51.2); at (-0.076, 0.335, -2.390)
F11: force (-48.8, -65.1, -6.7); at (-0.239, -1.652, -1.879)
F12: force (-32.5, 11.1, -8.1); at (1.572, -1.084, -2.918)
H13: force (1.5, 18.9, -18.6); at (0.866, -1.372, 2.163)
H14: force (-1.0, -15.9, -1.2); at (0.943, 1.130, 0.904)
H15: force (37.9, 22.7, 24.2); at (-1.551, -0.688, 0.073)
H16: force (-41.7, -16.6, -7.0); at (-2.724, 0.699, 1.888)
H17: force (-36.3, -7.9, -77.6); at (-1.195, 1.424, 2.512)
H18: force (3.4, -19.3, -21.3); at (-2.433, 1.621, -0.461)
H19: force (-20.1, -81.9, -2.4); at (-0.921, 2.559, 0.006)
H20: force (-21.8, -21.9, 1.8); at (2.113, 0.330, -1.061)

Bond to hydrogen, length, relaxed length, force on H away from its neighbour:
N3–H13 1.030 1.006 -24.5
C4–H14 1.124 1.093 -15.1
C5–H15 1.157 1.079 -46.9
C6–H16 1.038 1.080 38.4
C6–H17 1.276 1.080 -83.9
C7–H18 1.078 1.078 3.5
C7–H19 1.256 1.080 -82.1
C8–H20 1.137 1.087 -30.6

C[Si](C)(C)COC(=O)OCC(N)=O:

Energy above the relaxed shape: 13.4 kcal/mol

C1: force (-0.3, 0.0, 0.3); at (2.687, 1.147, 0.775)
Si2: force (-0.2, -0.1, 0.2); at (2.365, -0.482, -0.069)
C3: force (0.1, -0.1, -0.1); at (3.658, -1.743, 0.393)
C4: force (-0.1, -0.4, -0.4); at (2.276, -0.259, -1.917)
C5: force (0.0, 0.5, 0.1); at (0.703, -1.157, 0.528)
O6: force (1.9, -0.6, 1.0); at (-0.319, -0.193, 0.170)
C7: force (0.9, 2.5, -1.9); at (-1.559, -0.569, 0.467)
O8: force (0.7, -1.6, -0.2); at (-1.895, -1.601, 0.980)
O9: force (-20.2, -22.2, -6.0); at (-2.386, 0.414, 0.088)
C10: force (61.8, 178.5, 122.2); at (-3.808, 0.048, 0.277)
C11: force (-4.7, -31.0, -11.1); at (-4.602, 1.348, -0.063)
N12: force (3.8, -4.7, 4.0); at (-3.925, 2.409, -0.550)
O13: force (-0.6, 5.0, 2.5); at (-5.809, 1.304, 0.065)
H14: force (0.1, -0.1, 0.1); at (1.896, 1.863, 0.547)
H15: force (-0.1, 0.0, -0.3); at (2.732, 1.030, 1.859)
H16: force (0.3, 0.2, -0.1); at (3.633, 1.577, 0.447)
H17: force (-0.1, 0.0, 0.2); at (3.699, -1.898, 1.471)
H18: force (0.0, 0.1, 0.0); at (3.461, -2.707, -0.078)
H19: force (0.2, 0.0, 0.0); at (4.646, -1.414, 0.068)
H20: force (0.3, 0.1, 0.0); at (3.212, 0.137, -2.310)
H21: force (-0.1, 0.0, 0.0); at (1.480, 0.436, -2.183)
H22: force (0.0, 0.4, 0.2); at (2.077, -1.207, -2.420)
H23: force (0.0, 0.0, 0.0); at (0.461, -2.116, 0.067)
H24: force (0.2, -0.1, 0.1); at (0.679, -1.309, 1.608)
H25: force (-3.1, -9.3, -34.1); at (-3.927, -0.045, 1.403)
H26: force (-39.8, -117.1, -78.1); at (-4.100, -0.715, -0.220)
H27: force (-0.8, 0.4, 1.6); at (-4.447, 3.216, -0.834)
H28: force (0.1, -0.4, -0.2); at (-2.928, 2.384, -0.640)

Bond to hydrogen, length, relaxed length, force on H away from its neighbour:
C1–H14 1.091 1.091 -0.2
C1–H15 1.091 1.091 -0.3
C1–H16 1.090 1.090 0.4
C3–H17 1.090 1.090 0.2
C3–H18 1.091 1.091 -0.1
C3–H19 1.091 1.091 0.2
C4–H20 1.090 1.090 0.3
C4–H21 1.090 1.090 0.1
C4–H22 1.091 1.091 -0.4
C5–H23 1.091 1.091 0.0
C5–H24 1.091 1.091 0.1
C10–H25 1.136 1.088 -32.7
C10–H26 0.956 1.087 146.2
N12–H27 1.002 1.002 0.3
N12–H28 1.001 1.001 0.1

C=CC/C=C\C=N\OC(F)(F)F:

Energy above the relaxed shape: 116.5 kcal/mol

C1: force (-137.1, 41.1, 54.6); at (3.176, 0.212, -0.135)
C2: force (53.9, -187.2, 56.5); at (2.563, 1.507, -0.219)
C3: force (-64.1, 42.0, -83.7); at (1.397, 1.777, 0.601)
C4: force (41.7, 74.7, -19.3); at (0.834, 0.677, 1.439)
C5: force (-57.0, -56.9, -24.9); at (-0.212, -0.064, 1.326)
C6: force (-69.7, -29.3, -18.3); at (-0.900, -0.235, 0.043)
N7: force (93.9, 85.5, -13.7); at (-1.919, -1.151, 0.062)
O8: force (231.2, 187.1, 38.7); at (-2.511, -1.068, -1.351)
C9: force (-355.8, -262.9, -30.0); at (-3.291, -1.885, -1.265)
F10: force (-0.3, 89.0, -25.4); at (-3.032, -3.300, -0.977)
F11: force (70.5, -8.0, -51.2); at (-4.462, -1.657, -0.295)
F12: force (32.0, -26.6, 70.1); at (-3.995, -1.788, -2.601)
H13: force (76.0, -15.0, -44.2); at (4.058, 0.032, -0.561)
H14: force (23.4, 50.2, -22.1); at (2.674, -0.711, 0.399)
H15: force (28.4, 72.0, -37.3); at (3.185, 2.082, -0.757)
H16: force (-14.5, -27.0, 4.0); at (1.559, 2.782, 1.077)
H17: force (18.1, 8.6, 40.5); at (0.618, 1.950, -0.270)
H18: force (33.7, -8.6, 76.7); at (1.231, 0.769, 2.357)
H19: force (2.3, 8.5, -20.5); at (-0.539, -0.676, 2.191)
H20: force (-6.6, -37.2, 49.4); at (-0.708, 0.430, -0.915)

Bond to hydrogen, length, relaxed length, force on H away from its neighbour:
C1–H13 0.996 1.080 88.9
C1–H14 1.179 1.082 -59.3
C2–H15 1.003 1.083 78.9
C3–H16 1.124 1.093 -24.5
C3–H17 1.181 1.091 -40.5
C4–H18 1.004 1.084 82.6
C5–H19 1.109 1.082 -21.4
C6–H20 1.182 1.086 -62.0

O=C(O)C/C=C(/B(O)O)C1CC1:

Energy above the relaxed shape: 10.3 kcal/mol

O1: force (15.7, -53.9, -25.2); at (1.741, 1.667, 1.985)
C2: force (-10.4, 92.0, 34.7); at (2.206, 0.617, 1.499)
O3: force (15.8, 0.0, -10.8); at (3.495, 0.549, 1.169)
C4: force (-3.2, -39.1, 31.4); at (1.449, -0.602, 1.218)
C5: force (63.1, -21.4, 14.4); at (1.055, -0.668, -0.215)
C6: force (-87.9, 32.3, -17.8); at (-0.040, -0.192, -0.705)
B7: force (-19.3, 27.2, -7.8); at (-0.300, -0.193, -2.263)
O8: force (25.8, -31.8, 15.0); at (0.326, -1.021, -3.129)
O9: force (17.9, -21.7, 10.9); at (-1.177, 0.723, -2.851)
C10: force (21.2, -12.8, -9.0); at (-1.106, 0.465, 0.198)
C11: force (14.2, -50.4, -40.9); at (-1.934, -0.359, 1.136)
C12: force (2.0, 34.1, 10.2); at (-2.582, 0.273, -0.038)
H13: force (-10.3, -11.8, 3.9); at (3.887, 1.442, 1.245)
H14: force (5.9, 3.2, -13.3); at (0.590, -0.625, 1.911)
H15: force (-9.4, 8.5, -9.8); at (2.107, -1.450, 1.512)
H16: force (-3.2, -1.2, 4.1); at (1.832, -1.035, -0.891)
H17: force (-23.8, 27.7, -19.5); at (0.900, -1.688, -2.662)
H18: force (2.1, -0.6, 1.5); at (-1.633, 1.254, -2.196)
H19: force (1.4, 11.8, 0.3); at (-0.790, 1.393, 0.626)
H20: force (-2.9, 14.2, 5.3); at (-1.784, -1.446, 1.038)
H21: force (-8.7, 17.9, 41.3); at (-2.124, -0.027, 2.091)
H22: force (-9.8, -16.1, -16.9); at (-2.838, -0.333, -0.858)
H23: force (3.8, -8.2, -2.1); at (-3.226, 1.138, 0.131)

Bond to hydrogen, length, relaxed length, force on H away from its neighbour:
O3–H13 0.978 0.965 -14.6
C4–H14 1.104 1.086 -13.0
C4–H15 1.113 1.089 -14.6
C5–H16 1.093 1.086 -4.4
O8–H17 0.996 0.956 -41.4
O9–H18 0.959 0.957 -0.3
C10–H19 1.070 1.083 10.8
C11–H20 1.102 1.079 -14.9
C11–H21 1.029 1.079 45.7
C12–H22 1.051 1.081 24.8
C12–H23 1.092 1.080 -9.1